**Conformers of CC(=O)O[C@@H]1CC[C@@H]1c1ccc(C)cc1, computed (isolated molecules, atoms numbered as in the SMILES, hydrogens last, from a machine-learned potential, ±0.4 kJ/mol)**

conformer: shape | energy above the lowest (kJ/mol)
- 1: C1-C2-O4-C5 -175°; C2-O4-C5-C6 178°; C7-C8-C9-C10 165° | 0.0
- 2: C1-C2-O4-C5 -176°; C2-O4-C5-C6 -174°; C7-C8-C9-C10 -33° | 4.8
- 3: C1-C2-O4-C5 -172°; C2-O4-C5-C6 -162°; C7-C8-C9-C10 -169° | 5.9
- 4: C1-C2-O4-C5 179°; C2-O4-C5-C6 -76°; C7-C8-C9-C10 163° | 9.1
- 5: C1-C2-O4-C5 -180°; C2-O4-C5-C6 -83°; C7-C8-C9-C10 -39° | 9.9